Calculated reaction enthalpies from bond strengths (gas phase, 298.15 K, bond dissociation enthalpies in kJ/mol, ±2 kJ/mol)

Cc1ccc2nc(C(N)=O)[nH]c2c1 + hydrogen chloride, Cl -> NC(=O)Cl + Cc1ccc2nc[nH]c2c1: ΔH 56.2 kJ/mol
  broken: C-C in Cc1ccc2nc(C(N)=O)[nH]c2c1 461.8, Cl-H in hydrogen chloride, Cl 431.1
  formed: C-Cl in NC(=O)Cl 353.2, C-H in Cc1ccc2nc[nH]c2c1 483.5